# Computed geometry (isolated molecules, Å, at the energy minimum)

22
C6H12NO2P
H -2.6668 -1.5091 -0.4575
C 1.7073 -0.2840 -1.7220
H 1.6602 0.6125 -2.3348
H 0.4245 -2.0391 -1.3900
H -2.8107 0.1894 0.0433
H -0.3378 -0.8690 -2.4886
H 2.0190 -0.5950 0.4524
N 1.9522 1.4578 0.1705
C 0.0201 -0.1307 -0.3814
H 2.5785 -0.8776 -1.9839
H -0.4452 0.8138 -0.6743
H -1.2697 1.4298 1.6821
H 0.1394 0.7452 2.5202
C -2.5596 -0.8183 0.3782
O 2.5205 1.5734 1.2475
O 1.6652 2.3828 -0.5737
H -3.2642 -1.1193 1.1526
P -0.8480 -0.9086 1.0381
H -1.4859 0.3044 3.0379
C 1.5420 0.0866 -0.2452
C 0.3305 -0.9831 -1.6403
C -0.8715 0.5380 2.1690
SMILES: CP(C)[C@@H]1CC[C@H]1[N+](=O)[O-]

32
C12H16NO2P
C -0.8583 2.1804 -2.0046
H 1.4137 3.7637 0.3141
H -1.4124 3.0417 -1.6352
H -0.4366 2.4205 -2.9797
C -1.5853 0.8204 -2.0142
P -0.1588 1.9101 0.7027
H 1.6520 -1.7201 -1.4537
O -0.8111 -4.4556 2.8195
H 1.3557 1.4600 2.5367
C 0.2137 1.5606 -1.0698
C -0.2216 -1.0272 -0.6692
H 0.4138 4.0143 1.7583
H -2.0769 -0.6157 0.3390
N 0.1035 -4.2822 2.0273
C -1.2201 -1.2696 0.2770
H -0.2781 4.2826 0.1618
C -0.0101 -3.1587 1.0910
C -1.1221 -2.3355 1.1621
H 1.2563 1.8087 -1.2834
O 1.1076 -4.9767 1.9602
H 0.3239 -0.0721 -2.4767
H 1.8421 -3.6276 0.1318
H -1.8847 -2.5309 1.8991
H -2.3301 0.7816 -1.2221
C 1.3017 1.1307 1.4992
H 1.2015 0.0464 1.4941
C 0.4097 3.6573 0.7289
C -0.2606 0.1583 -1.5835
C 0.9969 -2.9584 0.1590
H 2.2291 1.4067 0.9936
C 0.8766 -1.8915 -0.7185
H -2.0309 0.4780 -2.9450
SMILES: CP(C)[C@@H]1CC[C@@H]1c1ccc([N+](=O)[O-])cc1

32
C12H16NO2P
H 1.6420 -0.6281 -2.1621
N -1.6666 -3.7762 -2.6519
H 0.3425 -2.2700 -3.5092
C -1.2203 -2.6390 -0.5192
C -0.8981 -2.8121 -1.8573
O -1.3601 -3.9154 -3.8270
H -1.4949 3.1137 1.8491
C 0.1242 -2.1039 -2.4663
H 2.0929 0.4626 -0.1762
C 0.8417 -1.1923 -1.7025
O -2.5682 -4.3821 -2.0909
H -1.3078 3.2038 -1.4044
H -1.8224 1.8603 -0.3636
C 1.5603 1.0491 2.3263
C -0.4910 -1.7239 0.2239
H 2.3891 1.7422 2.1805
H -0.5965 1.6056 -1.6198
H -2.0246 -3.2122 -0.0862
H 0.0106 3.8617 2.4230
C 0.5367 1.1585 1.1696
H -0.4430 0.7916 1.4925
C 1.3133 0.0182 0.4467
C 0.5475 -0.9866 -0.3535
P 0.3750 2.7586 0.2894
H 1.1819 1.1499 3.3405
H -0.9157 4.6338 1.1388
C -0.6071 3.6715 1.5456
C 1.9115 -0.3663 1.8223
H -0.7376 -1.5808 1.2673
H 2.9534 -0.6781 1.8392
C -0.9718 2.3107 -0.8785
H 1.3034 -1.1248 2.3140
SMILES: CP(C)[C@@H]1CC[C@H]1c1ccc([N+](=O)[O-])cc1

30
C12H17P
H 2.3465 2.8310 2.3347
H 4.1990 1.2558 1.8533
H -2.8278 -2.7299 -0.6679
H -1.2861 -0.6923 2.2931
H 0.2691 2.7323 1.0107
C -0.5097 0.4713 -2.3835
H -2.1442 -1.0921 -2.4030
C 1.9734 0.2333 -0.4953
C -1.4660 -0.0325 -0.5116
C 2.2466 2.0997 1.5446
H 0.2065 -0.3274 -2.5651
H -0.2711 -2.1447 2.3920
C 3.2870 1.2164 1.2746
H 1.8774 -0.5050 -1.2782
C 3.1476 0.2880 0.2495
H -0.8751 2.0023 -0.9097
C 0.9179 1.1061 -0.2271
C -0.3936 1.0224 -0.9474
H 3.9524 -0.3996 0.0297
C -1.8857 -0.1126 -2.0030
C 1.0771 2.0437 0.7963
H -0.4608 1.1910 -3.1974
C -0.4463 -1.2220 1.8386
H -2.2074 -3.4630 0.8074
C -2.3853 -2.5133 0.3034
H -2.2198 0.3276 0.1934
P -0.7830 -1.6390 0.0816
H -3.0921 -1.9268 0.8935
H 0.4478 -0.6050 1.9123
H -2.6943 0.5842 -2.2194
SMILES: CP(C)[C@@H]1CC[C@@H]1c1ccccc1

19
C6H9NO2S
C 0.4800 -0.2708 -0.0434
S 0.4532 1.0206 -1.2570
H -0.4797 2.4662 0.3595
H 1.3124 -0.0962 0.6358
O -0.7834 0.9058 -1.9777
C -0.8481 -0.5752 0.6909
H 1.4035 -2.2231 -0.6613
H -1.6879 -0.2894 0.0588
N -1.0986 0.4255 3.0886
H 0.0066 -2.4578 1.4048
H -1.3557 -2.7339 0.2956
H -0.0365 -1.7279 -1.5809
H 0.3089 3.3142 -0.9985
C -1.0114 -0.0239 2.0259
H 1.3111 2.5808 0.2848
C -0.5207 -2.0822 0.5314
C 0.3928 2.4945 -0.2890
O 1.7013 0.9793 -1.9594
C 0.4521 -1.7066 -0.6091
SMILES: CS(=O)(=O)[C@@H]1CC[C@H]1C#N

28
C9H16O2S
C -1.2290 -0.1299 -0.6219
C -0.1637 0.8839 -0.0957
O -0.5763 -2.3268 0.6278
S -0.6533 -1.8035 -0.7066
C 0.6794 0.1730 2.2955
H 0.2596 2.3246 -1.7842
H 2.0171 1.5280 3.5283
C 2.0003 0.8931 2.6456
C -1.1876 0.6010 -1.9860
H -2.8767 -2.5669 -0.9278
C 0.1390 1.2672 -1.5628
C 1.9383 1.5826 1.2649
H 1.4211 2.5421 1.3267
H 0.9934 0.7091 -1.9395
H -2.1749 -0.1716 -0.0834
C 0.9670 0.4675 0.8062
H -0.1837 0.7454 2.6412
H -2.0089 1.3109 -2.0612
H 2.8300 0.1903 2.6979
H 1.5291 -0.3557 0.3633
O 0.5012 -1.8628 -1.5606
C -1.9770 -2.6368 -1.5327
H 2.8648 1.7130 0.7098
H -0.7208 1.6913 0.3884
H 0.5575 -0.8676 2.5810
H -1.6582 -3.6734 -1.6166
H -2.1229 -2.2069 -2.5194
H -1.1644 -0.0211 -2.8781
SMILES: CS(=O)(=O)[C@@H]1CC[C@@H]1C1CCC1